## Conformers (calculated, isolated molecules, atoms numbered as in the SMILES, hydrogens last, machine-learned potential, ±0.4 kJ/mol)

### CCc1c(CN)cccc1SC(C)C

| conformer | shape | ΔE (kJ/mol) |
| --- | --- | --- |
| 1 | C1-C2-C3-C4 -94°; C3-C4-C5-N6 -75°; C4-C5-N6-H22 -59°; C9-C10-S11-C12 -72°; C10-S11-C12-C13 171° | 0.00 |
| 2 | C1-C2-C3-C4 -90°; C3-C4-C5-N6 -74°; C4-C5-N6-H22 -58°; C9-C10-S11-C12 -98°; C10-S11-C12-C13 67° | 0.51 |
| 3 | C1-C2-C3-C4 -94°; C3-C4-C5-N6 -82°; C4-C5-N6-H22 59°; C9-C10-S11-C12 -72°; C10-S11-C12-C13 -64° | 1.10 |
| 4 | C1-C2-C3-C4 102°; C3-C4-C5-N6 -70°; C4-C5-N6-H22 -177°; C9-C10-S11-C12 67°; C10-S11-C12-C13 -172° | 1.35 |
| 5 | C1-C2-C3-C4 91°; C3-C4-C5-N6 75°; C4-C5-N6-H22 59°; C9-C10-S11-C12 83°; C10-S11-C12-C13 62° | 3.09 |

### CC(C)(C)c1coc(O)n1

| conformer | shape | ΔE (kJ/mol) |
| --- | --- | --- |
| 1 | C1-C2-C5-C6 -121°; O7-C8-O9-H21 -180° | 0.00 |
| 2 | C1-C2-C5-C6 0°; O7-C8-O9-H21 0° | 8.65 |
| 3 | C1-C2-C5-C6 -180°; O7-C8-O9-H21 180° | 11.56 |
| 4 | C1-C2-C5-C6 -61°; O7-C8-O9-H21 0° | 20.48 |

### COc1cnc(B(O)OC(C)(C)OC(F)(F)F)nc1

| conformer | shape | ΔE (kJ/mol) |
| --- | --- | --- |
| 1 | C1-O2-C3-C4 -180°; N5-C6-B7-O8 0°; C6-B7-O8-H24 0°; C6-B7-O9-C10 178°; B7-O9-C10-C11 -175°; hydrogen bond O8-H···N5 2.19 Å | 0.00 |
| 2 | C1-O2-C3-C4 -179°; N5-C6-B7-O8 -179°; C6-B7-O8-H24 1°; C6-B7-O9-C10 -177°; B7-O9-C10-C11 -63°; hydrogen bond O8-H···N18 2.20 Å | 4.46 |
| 3 | C1-O2-C3-C4 -1°; N5-C6-B7-O8 178°; C6-B7-O8-H24 1°; C6-B7-O9-C10 -176°; B7-O9-C10-C11 -16°; hydrogen bond O8-H···N18 2.16 Å | 6.79 |
| 4 | C1-O2-C3-C4 179°; N5-C6-B7-O8 15°; C6-B7-O8-H24 -4°; C6-B7-O9-C10 12°; B7-O9-C10-C11 -80°; hydrogen bond O8-H···N5 2.16 Å | 11.75 |

### CC(C)(C)c1nc(C#Cc2ccccn2)c(C(F)F)nc1NO

| conformer | shape | ΔE (kJ/mol) |
| --- | --- | --- |
| 1 | C1-C2-C5-N6 4°; C7-C16-C17-F18 59°; N20-C21-N22-O23 15°; C21-N22-O23-H39 -9°; hydrogen bond O23-H···N20 1.90 Å | 0.00 |
| 2 | C1-C2-C5-N6 -114°; C7-C16-C17-F18 -127°; N20-C21-N22-O23 14°; C21-N22-O23-H39 -9°; hydrogen bond O23-H···N20 1.89 Å | 1.00 |
| 3 | C1-C2-C5-N6 -114°; C7-C16-C17-F18 -60°; N20-C21-N22-O23 14°; C21-N22-O23-H39 -9°; hydrogen bond O23-H···N20 1.90 Å | 5.56 |
| 4 | C1-C2-C5-N6 -26°; C7-C16-C17-F18 58°; N20-C21-N22-O23 -120°; C21-N22-O23-H39 -131° | 11.05 |

### COC(=O)[C@](O)(C[C@H]1NCC[C@H]2[C@H](SC3CCC3)[C@H]21)NN

| conformer | shape | ΔE (kJ/mol) |
| --- | --- | --- |
| 1 | C1-O2-C3-O4 0°; O2-C3-C5-O6 -149°; C3-C5-O6-H25 -89°; C3-C5-C7-C8 52°; C5-C7-C8-N9 41°; hydrogen bond O6-H···N9 1.98 Å; hydrogen bond N9-H···O4 2.06 Å | 0.00 |
| 2 | C1-O2-C3-O4 3°; O2-C3-C5-O6 -9°; C3-C5-O6-H25 34°; C3-C5-C7-C8 169°; C5-C7-C8-N9 64°; hydrogen bond N20-H···N9 2.11 Å | 8.34 |
| 3 | C1-O2-C3-O4 0°; O2-C3-C5-O6 68°; C3-C5-O6-H25 -72°; C3-C5-C7-C8 -58°; C5-C7-C8-N9 152° | 10.06 |
| 4 | C1-O2-C3-O4 -1°; O2-C3-C5-O6 29°; C3-C5-O6-H25 -28°; C3-C5-C7-C8 169°; C5-C7-C8-N9 65°; hydrogen bond N20-H···N9 2.12 Å | 13.38 |
| 5 | C1-O2-C3-O4 -2°; O2-C3-C5-O6 175°; C3-C5-O6-H25 26°; C3-C5-C7-C8 61°; C5-C7-C8-N9 82°; hydrogen bond O6-H···O4 2.12 Å; hydrogen bond N9-H···O6 2.19 Å | 13.61 |

### COC(=O)[C@](O)(C[C@H]1NCC[C@@H]2[C@H](SC3CCC3)[C@H]21)NN

| conformer | shape | ΔE (kJ/mol) |
| --- | --- | --- |
| 1 | C1-O2-C3-O4 0°; O2-C3-C5-O6 -158°; C3-C5-O6-H25 -81°; C3-C5-C7-C8 60°; C5-C7-C8-N9 60°; C7 on C8 axial; C13 on C12 equatorial; C13 on C19 equatorial; hydrogen bond O6-H···N9 1.85 Å | 0.00 |
| 2 | C1-O2-C3-O4 -4°; O2-C3-C5-O6 -178°; C3-C5-O6-H25 1°; C3-C5-C7-C8 174°; C5-C7-C8-N9 70°; hydrogen bond O6-H···O4 1.98 Å; hydrogen bond N20-H···N9 2.20 Å | 0.72 |
| 3 | C1-O2-C3-O4 0°; O2-C3-C5-O6 -169°; C3-C5-O6-H25 62°; C3-C5-C7-C8 67°; C5-C7-C8-N9 163° | 5.94 |
| 4 | C1-O2-C3-O4 3°; O2-C3-C5-O6 -9°; C3-C5-O6-H25 31°; C3-C5-C7-C8 180°; C5-C7-C8-N9 71°; hydrogen bond N20-H···N9 2.16 Å | 10.39 |